# Isomers (calculated, isolated molecules, 298.15 K)

## C5H7ClO2 (±0.18 kcal/mol)

| isomer | relative enthalpy (kcal/mol) |
| --- | --- |
| COCC(=O)/C=C/Cl | 0.0 |
| COCC(=O)/C=C\Cl | 3.2 |

## C7H10FNO2 (±0.5 kcal/mol)

| isomer | relative enthalpy (kcal/mol) |
| --- | --- |
| CC(=O)NCC(=O)/C=C/CF | 0.0 |
| N#CC[C@H](O)CC(=O)CCF | 2.6 |
| N#CCCC(=O)C[C@H](O)CF | 2.9 |
| C=C[C@H](CF)N/C=C\C(=O)O | 5.3 |

## C8H12N4O (±0.6 kcal/mol)

| isomer | relative enthalpy (kcal/mol) |
| --- | --- |
| CC(=O)Nc1cnc(N(C)C)nc1 | 0.0 |
| CC(=O)Nc1cnc(N(C)C)cn1 | 2.8 |
| CC(=O)Nc1ccc(N(C)C)nn1 | 19.8 |